A molecule relaxed and distorted, calculated positions (Å). Atoms in the order of the SMILES, hydrogens last

NC[C@H](CO)[N+](=O)[O-]:

Relaxed:
N1: at (1.387, -0.747, 0.767)
C2: at (0.158, -1.226, 0.131)
C3: at (-0.725, -0.091, -0.356)
C4: at (-0.009, 0.950, -1.211)
O5: at (0.929, 1.701, -0.485)
N6: at (-1.382, 0.627, 0.794)
O7: at (-0.995, 0.381, 1.929)
O8: at (-2.262, 1.418, 0.512)
H9: at (2.062, -1.496, 0.827)
H10: at (1.176, -0.451, 1.712)
H11: at (0.436, -1.792, -0.758)
H12: at (-0.430, -1.887, 0.773)
H13: at (-1.560, -0.500, -0.926)
H14: at (0.452, 0.414, -2.048)
H15: at (-0.740, 1.647, -1.612)
H16: at (1.504, 1.052, -0.051)

0.290 eV higher:
N1: at (1.396, -0.732, 0.744)
C2: at (0.166, -1.231, 0.144)
C3: at (-0.712, -0.101, -0.351)
C4: at (-0.047, 0.976, -1.228)
O5: at (0.909, 1.688, -0.444)
N6: at (-1.391, 0.603, 0.809)
O7: at (-1.017, 0.395, 1.909)
O8: at (-2.306, 1.419, 0.542)
H9: at (2.076, -1.509, 0.810)
H10: at (1.166, -0.426, 1.669)
H11: at (0.446, -1.819, -0.775)
H12: at (-0.407, -1.878, 0.782)
H13: at (-1.526, -0.527, -0.912)
H14: at (0.417, 0.422, -2.039)
H15: at (-0.743, 1.637, -1.581)
H16: at (1.498, 1.029, -0.044)